**Enthalpies of homolysis (calculated, isolated molecules, 298.15 K, machine-learned potential, ±0.5 kcal/mol)**

CSc1cc2cccc(CO)c2[nH]1

bond: radicals formed, enthalpy of homolysis (kcal/mol)
C-H: CSc1[c]c2cccc(CO)c2[nH]1 + hydrogen atom ([H]), 120.2
C-H: CSc1cc2[c]ccc(CO)c2[nH]1 + hydrogen atom ([H]), 113.2
C-H: CSc1cc2c[c]cc(CO)c2[nH]1 + hydrogen atom ([H]), 113.1
C-H: CSc1cc2cc[c]c(CO)c2[nH]1 + hydrogen atom ([H]), 113.0
O-H: CSc1cc2cccc(C[O])c2[nH]1 + hydrogen atom ([H]), 105.4
C-C: CSc1cc2ccc[c]c2[nH]1 + [CH2]O, 102.9
C-H: [CH2]Sc1cc2cccc(CO)c2[nH]1 + hydrogen atom ([H]), 94.6
C-S: C[S] + OCc1cccc2c[c][nH]c12, 93.2
N-H: CSC1=Cc2cccc(CO)c2[N]1 + hydrogen atom ([H]), 92.2
C-H: CSc1cc2cccc([CH]O)c2[nH]1 + hydrogen atom ([H]), 83.4
C-O: [CH2]c1cccc2cc(SC)[nH]c12 + hydroxyl radical ([OH]), 82.7
C-S: methyl radical ([CH3]) + OCc1cccc2cc([S])[nH]c12, 59.4

Cc1nnncc1C=O

C-H: Cc1nnn[c]c1C=O + hydrogen atom ([H]), 107.6
C-C: methyl radical ([CH3]) + O=Cc1[c]nnnc1, 101.6
C-C: Cc1[c]cnnn1 + formyl radical ([CH]=O), 93.1
C-H: [CH2]c1nnncc1C=O + hydrogen atom ([H]), 91.2
C-H: Cc1nnncc1[C]=O + hydrogen atom ([H]), 91.1

CCC(=O)Nc1ccccc1

C-H: CCC(=O)Nc1cc[c]cc1 + hydrogen atom ([H]), 113.5
C-H: CCC(=O)Nc1[c]cccc1 + hydrogen atom ([H]), 112.9
C-H: CCC(=O)Nc1c[c]ccc1 + hydrogen atom ([H]), 112.5
C-N: CCC([NH])=O + phenyl radical ([c]1ccccc1), 109.5
C-H: [CH2]CC(=O)Nc1ccccc1 + hydrogen atom ([H]), 101.9
N-H: CCC(=O)[N]c1ccccc1 + hydrogen atom ([H]), 96.1
C-H: C[CH]C(=O)Nc1ccccc1 + hydrogen atom ([H]), 92.9
C-C: ethyl radical ([CH2]C) + O=[C]Nc1ccccc1, 86.9
C-C: methyl radical ([CH3]) + [CH2]C(=O)Nc1ccccc1, 86.0
C-N: CC[C]=O + [NH]c1ccccc1, 83.0